# (BN)8 clusters (±0.5 kcal/mol), computed

| isomer | shape | neighbours per atom | relative energy (kcal/mol) |
| --- | --- | --- | --- |
| A | flat | 2.0 | 0 |
| B | flat | 2.2 | 28 |
| C | flat | 2.2 | 38 |
| D | flat | 2.1 | 41 |
| E | round | 2.5 | 42 |
| F | round | 2.5 | 47 |
| G | compact | 2.4 | 54 |
| H | compact | 3.0 | 57 |

Isomer A (Å):
B (1.20, -2.09, 2.75); B (0.21, 0.87, -0.48); N (1.78, -1.02, 2.26); B (1.50, -0.15, 1.31); N (1.21, 0.71, 0.36); N (-0.79, 1.02, -1.32); N (0.62, -3.17, 3.25); N (-3.03, -0.27, -1.80); B (-3.62, -1.34, -1.31); B (-2.61, -4.31, 1.91); B (-3.91, -3.28, 0.13); B (-0.49, -3.82, 3.00); N (-4.20, -2.41, -0.81); B (-1.91, 0.38, -1.56); N (-3.61, -4.15, 1.07); N (-1.61, -4.47, 2.75)

Neighbours:
B: 8 with 2 N
N: 8 with 2 B

Isomer B (Å):
B (-0.38, 1.13, 0.44); N (0.97, 1.11, 0.68); N (0.03, -2.08, -0.97); B (1.25, -1.68, -0.55); N (-1.30, 0.07, -0.21); B (1.73, 0.09, 0.35); B (-0.78, -1.09, -0.66); N (2.32, -1.06, -0.06); B (-2.01, 3.23, 1.10); N (-1.48, 2.06, 0.67); N (-5.10, 3.19, 0.53); B (-4.51, 2.04, 0.11); N (-2.81, 4.22, 1.41); B (-2.40, 1.01, 0.01); B (-4.03, 3.81, 1.00); N (-3.75, 1.02, -0.22)

Neighbours:
B: 6 with 2 N, 2 with 3 N
N: 6 with 2 B, 2 with 3 B

Isomer C (Å):
B (-0.45, -0.01, -0.73); B (1.05, 0.32, 0.93); N (-0.75, -1.27, -0.23); B (0.07, -1.30, 0.82); N (1.02, -0.79, 1.66); N (0.58, 1.01, -0.13); N (-2.24, 1.39, -4.00); N (-1.83, 3.73, -5.18); B (-0.90, 4.34, -4.44); B (0.20, 1.89, -1.24); B (0.32, 3.98, -2.61); B (-2.08, 2.55, -4.64); N (0.02, 4.82, -3.62); B (-1.57, 1.07, -2.92); N (0.58, 3.13, -1.66); N (-0.81, 0.90, -1.83)

Neighbours:
B: 6 with 2 N, 2 with 3 N
N: 6 with 2 B, 2 with 3 B

---

# (MgCO3)3 clusters (machine-learned potential, ±0.05 eV)

| isomer | shape | neighbours per atom | relative energy (eV) |
| --- | --- | --- | --- |
| A | flattened | 2.8 | 0.0 |
| B | flattened | 2.5 | 1.7 |
| C | compact | 2.7 | 1.8 |
| D | flattened | 2.5 | 1.9 |

Isomer A (Å):
atom,x,y,z
C,-0.053,-0.176,-0.092
O,0.788,-0.889,0.533
Mg,-1.504,0.448,-1.783
O,-1.313,-0.637,-0.105
O,0.166,0.851,-0.801
O,-3.196,0.346,-2.812
Mg,-0.487,-2.396,0.400
O,-2.663,-4.391,-1.478
O,-1.656,-3.991,0.532
O,-3.576,-1.803,-3.482
C,-1.729,-3.976,-0.734
Mg,-2.116,-2.997,-2.807
O,-0.755,-3.294,-1.362
C,-2.846,-0.820,-3.168
O,-1.536,-1.092,-3.052

Neighbours:
C: 3 with 3 O
Mg: 3 with 4 O
O: 6 with 1 C and 1 Mg, 3 with 1 C and 2 Mg

Isomer B (Å):
atom,x,y,z
C,-0.131,-1.916,-0.608
O,1.194,-1.870,-0.428
Mg,2.362,1.352,-1.004
O,-0.836,-1.426,0.324
O,1.628,1.184,0.635
O,-0.516,-2.322,-1.746
Mg,0.773,-0.384,0.871
O,3.176,-1.373,-3.030
O,3.804,0.643,-2.175
O,0.717,-3.069,-4.116
C,2.962,-0.202,-2.605
Mg,1.324,-1.849,-2.456
O,1.669,0.139,-2.456
C,-0.316,-3.619,-4.208
O,-1.310,-4.174,-4.339

Neighbours:
C: 2 with 3 O, 1 with 2 O
Mg: 2 with 3 O, 1 with 5 O
O: 5 with 1 C and 1 Mg, 2 with 1 C and 2 Mg, 1 with 2 Mg, 1 with 1 C

Isomer C (Å):
15
C3Mg3O9
C       1.375     -0.956     -0.718
O       1.234     -2.147     -0.780
Mg      1.694      1.386     -0.443
O       0.529     -0.004     -1.010
O       2.581     -0.393     -0.289
O       1.831      2.102      1.517
Mg      3.652      0.042      1.120
O       4.016      3.981      0.354
O       3.293      2.385     -1.032
O       2.714      2.408      3.513
C       3.933      2.751     -0.019
Mg      3.389      3.461      2.069
O       4.405      1.870      0.862
C       2.319      1.565      2.628
O       2.566      0.330      2.698

Neighbours:
C: 3 with 3 O
Mg: 2 with 4 O, 1 with 3 O
O: 5 with 1 C and 1 Mg, 3 with 1 C and 2 Mg, 1 with 1 C

---

# (Na2O)4 clusters (±0.5 kcal/mol)

| isomer | shape | neighbours per atom | relative energy (kcal/mol) |
| --- | --- | --- | --- |
| A | long | 3.0 | 0 |
| B | long | 2.7 | 1 |
| C | compact | 2.7 | 2 |
| D | compact | 3.0 | 4 |
| E | compact | 2.8 | 5 |
| F | long | 2.8 | 7 |

Isomer A (Å):
atom,x,y,z
Na,-0.738,-0.922,0.573
O,0.401,0.876,0.787
O,-0.555,2.282,-2.080
Na,-1.840,0.697,-2.719
Na,1.372,3.177,-2.765
O,2.530,2.490,-1.068
Na,2.564,1.423,0.816
Na,0.596,3.027,-0.163
O,-2.337,-0.530,-0.928
Na,-1.561,1.463,-0.208
Na,-4.097,-1.513,-0.815
Na,1.075,0.832,-1.397

Neighbours:
Na: 4 with 2 O, 3 with 3 O, 1 with 1 O
O: 2 with 5 Na, 2 with 4 Na

Isomer B (Å):
12
Na8O4
Na     -0.360     -0.518      2.916
Na     -0.710     -0.864      0.269
Na     -1.984     -3.852      2.522
Na     -1.161      1.884      0.518
O      -2.381      0.365     -0.596
O       0.506      0.657      1.389
Na     -3.330     -0.799      0.887
Na      0.107      4.857     -1.767
O      -0.032      2.910     -1.284
Na      1.457      1.823     -0.093
O      -1.837     -1.900      2.062
Na     -1.515      1.529     -2.131

Neighbours:
Na: 4 with 2 O, 2 with 3 O, 2 with 1 O
O: 4 with 4 Na

Isomer C (Å):
12
Na8O4
O       2.699     -1.329      0.566
Na      0.449     -0.530      0.369
Na     -2.046     -1.116      1.409
Na     -0.858      1.862     -0.097
O      -0.270     -1.247      2.536
O       0.908      1.716      1.046
Na     -2.607     -0.632     -2.237
Na      3.816     -2.418     -0.701
Na      2.811      0.846      0.788
Na      1.620     -2.146      2.286
Na      0.224      0.819      2.878
O      -1.739     -0.100     -0.505

Neighbours:
Na: 5 with 2 O, 2 with 1 O, 1 with 4 O
O: 4 with 4 Na